## Calculated conformers (isolated molecules, atoms numbered as in the SMILES, hydrogens last, from a machine-learned potential, ±0.1 kcal/mol)

### Oc1ccc(-c2ccc(Cl)cc2)o1

| conformer | shape | relative energy (kcal/mol) |
| --- | --- | --- |
| 1 | H14-O1-C2-C3 180°; C4-C5-C6-C7 180° | 0.00 |
| 2 | H14-O1-C2-C3 -2°; C4-C5-C6-C7 -179° | 0.61 |

### CN(C)/C=C/[C@@H]1C[C@@H]1C(F)F

| conformer | shape | relative energy (kcal/mol) |
| --- | --- | --- |
| 1 | C1-N2-C4-C5 9°; C4-C5-C6-C7 -29°; C7-C8-C9-F10 -157° | 0.00 |
| 2 | C1-N2-C4-C5 -146°; C4-C5-C6-C7 -35°; C7-C8-C9-F10 -157° | 0.01 |
| 3 | C1-N2-C4-C5 8°; C4-C5-C6-C7 128°; C7-C8-C9-F10 -159° | 0.64 |
| 4 | C1-N2-C4-C5 -149°; C4-C5-C6-C7 124°; C7-C8-C9-F10 83° | 0.97 |
| 5 | C1-N2-C4-C5 9°; C4-C5-C6-C7 -23°; C7-C8-C9-F10 103° | 2.41 |

### CN(C)/C=C\[C@@H]1C[C@@H]1C(F)F

| conformer | shape | relative energy (kcal/mol) |
| --- | --- | --- |
| 1 | C1-N2-C4-C5 14°; C4-C5-C6-C7 158°; C7-C8-C9-F10 -158° | 0.00 |
| 2 | C1-N2-C4-C5 -52°; C4-C5-C6-C7 -42°; C7-C8-C9-F10 88° | 0.28 |
| 3 | C1-N2-C4-C5 -64°; C4-C5-C6-C7 -169°; C7-C8-C9-F10 -19° | 1.15 |